# Conformers, computed (gas phase, atoms numbered as in the SMILES, hydrogens last, ±0.1 kcal/mol)

## C=CCOC/C=C\c1ccc(C(F)(F)F)cc1

conformer  shape                                                                                       relative energy (kcal/mol)
1          C1-C2-C3-O4 0°; C2-C3-O4-C5 -177°; C3-O4-C5-C6 -179°; O4-C5-C6-C7 -93°; C6-C7-C8-C9 38°     0.00
2          C1-C2-C3-O4 -124°; C2-C3-O4-C5 72°; C3-O4-C5-C6 -174°; O4-C5-C6-C7 -95°; C6-C7-C8-C9 -144°  0.23
3          C1-C2-C3-O4 126°; C2-C3-O4-C5 -70°; C3-O4-C5-C6 -180°; O4-C5-C6-C7 149°; C6-C7-C8-C9 33°    0.47
4          C1-C2-C3-O4 -1°; C2-C3-O4-C5 -179°; C3-O4-C5-C6 -72°; O4-C5-C6-C7 142°; C6-C7-C8-C9 37°     0.76
5          C1-C2-C3-O4 2°; C2-C3-O4-C5 -179°; C3-O4-C5-C6 74°; O4-C5-C6-C7 -136°; C6-C7-C8-C9 142°     0.80

## C=CCOC/C=C\c1ccc(C)cc1

conformer  shape                                                                                      relative energy (kcal/mol)
1          C1-C2-C3-O4 119°; C2-C3-O4-C5 -74°; C3-O4-C5-C6 -78°; O4-C5-C6-C7 114°; C6-C7-C8-C9 -133°  0.00
2          C1-C2-C3-O4 -1°; C2-C3-O4-C5 177°; C3-O4-C5-C6 -179°; O4-C5-C6-C7 94°; C6-C7-C8-C9 -36°    0.67
3          C1-C2-C3-O4 -123°; C2-C3-O4-C5 70°; C3-O4-C5-C6 174°; O4-C5-C6-C7 99°; C6-C7-C8-C9 143°    0.90
4          C1-C2-C3-O4 125°; C2-C3-O4-C5 -70°; C3-O4-C5-C6 -177°; O4-C5-C6-C7 96°; C6-C7-C8-C9 144°   1.00
5          C1-C2-C3-O4 0°; C2-C3-O4-C5 -179°; C3-O4-C5-C6 -72°; O4-C5-C6-C7 141°; C6-C7-C8-C9 37°     1.13

## C=CCOC/C=C/c1ccc([N+](=O)[O-])cc1

conformer  shape                                                                                   relative energy (kcal/mol)
1          C1-C2-C3-O4 -126°; C2-C3-O4-C5 70°; C3-O4-C5-C6 -180°; O4-C5-C6-C7 0°; C6-C7-C8-C9 -1°  0.00
2          C1-C2-C3-O4 -3°; C2-C3-O4-C5 177°; C3-O4-C5-C6 176°; O4-C5-C6-C7 -4°; C6-C7-C8-C9 165°  0.19
3          C1-C2-C3-O4 2°; C2-C3-O4-C5 -168°; C3-O4-C5-C6 82°; O4-C5-C6-C7 7°; C6-C7-C8-C9 168°    0.38
4          C1-C2-C3-O4 -124°; C2-C3-O4-C5 73°; C3-O4-C5-C6 83°; O4-C5-C6-C7 7°; C6-C7-C8-C9 -13°   0.49
5          C1-C2-C3-O4 1°; C2-C3-O4-C5 -177°; C3-O4-C5-C6 -70°; O4-C5-C6-C7 125°; C6-C7-C8-C9 13°  0.55

## C=CCOC/C=C\c1ccc([N+](=O)[O-])cc1

conformer  shape                                                                                      relative energy (kcal/mol)
1          C1-C2-C3-O4 121°; C2-C3-O4-C5 -71°; C3-O4-C5-C6 -78°; O4-C5-C6-C7 116°; C6-C7-C8-C9 -134°  0.00
2          C1-C2-C3-O4 2°; C2-C3-O4-C5 178°; C3-O4-C5-C6 -180°; O4-C5-C6-C7 93°; C6-C7-C8-C9 144°     0.21
3          C1-C2-C3-O4 125°; C2-C3-O4-C5 -69°; C3-O4-C5-C6 -180°; O4-C5-C6-C7 95°; C6-C7-C8-C9 143°   0.37
4          C1-C2-C3-O4 -123°; C2-C3-O4-C5 -178°; C3-O4-C5-C6 179°; O4-C5-C6-C7 93°; C6-C7-C8-C9 -37°  0.47
5          C1-C2-C3-O4 125°; C2-C3-O4-C5 176°; C3-O4-C5-C6 177°; O4-C5-C6-C7 93°; C6-C7-C8-C9 -35°    0.71

## C=CCOC/C=C/c1ccccc1

conformer  shape                                                                                    relative energy (kcal/mol)
1          C1-C2-C3-O4 0°; C2-C3-O4-C5 -177°; C3-O4-C5-C6 -69°; O4-C5-C6-C7 124°; C6-C7-C8-C9 -9°   0.00
2          C1-C2-C3-O4 0°; C2-C3-O4-C5 178°; C3-O4-C5-C6 68°; O4-C5-C6-C7 -123°; C6-C7-C8-C9 -10°   0.05
3          C1-C2-C3-O4 127°; C2-C3-O4-C5 174°; C3-O4-C5-C6 68°; O4-C5-C6-C7 -122°; C6-C7-C8-C9 12°  0.24
4          C1-C2-C3-O4 126°; C2-C3-O4-C5 -69°; C3-O4-C5-C6 -179°; O4-C5-C6-C7 1°; C6-C7-C8-C9 16°   0.31
5          C1-C2-C3-O4 -2°; C2-C3-O4-C5 179°; C3-O4-C5-C6 174°; O4-C5-C6-C7 125°; C6-C7-C8-C9 -12°  0.44

## C=CCOC/C=C\c1ccccc1

conformer  shape                                                                                       relative energy (kcal/mol)
1          C1-C2-C3-O4 118°; C2-C3-O4-C5 -74°; C3-O4-C5-C6 -78°; O4-C5-C6-C7 115°; C6-C7-C8-C9 -133°   0.00
2          C1-C2-C3-O4 125°; C2-C3-O4-C5 -70°; C3-O4-C5-C6 178°; O4-C5-C6-C7 96°; C6-C7-C8-C9 144°     0.90
3          C1-C2-C3-O4 -126°; C2-C3-O4-C5 -178°; C3-O4-C5-C6 -180°; O4-C5-C6-C7 95°; C6-C7-C8-C9 144°  0.97
4          C1-C2-C3-O4 -1°; C2-C3-O4-C5 180°; C3-O4-C5-C6 -73°; O4-C5-C6-C7 140°; C6-C7-C8-C9 -142°    1.07
5          C1-C2-C3-O4 125°; C2-C3-O4-C5 178°; C3-O4-C5-C6 -72°; O4-C5-C6-C7 138°; C6-C7-C8-C9 40°     1.42